**Electron affinities of radicals, computed (gas phase, 298.15 K, machine-learned potential, ±0.5 kcal/mol)**

radical: anion, electron affinity (kcal/mol)
- CCCOC(=O)[C](O)N(C)C: CCCOC(=O)[C-](O)N(C)C, 23.8
- CCCOC(=O)[C](O)OC: CCCOC(=O)[C-](O)OC, 24.1
- CCCOC(=O)[C](O)C1CC1: CCCOC(=O)[C-](O)C1CC1, 25.0
- CCCOC(=O)[C](O)CC: CCCOC(=O)[C-](O)CC, 26.3
- CCCOC(=O)[C](O)NC(C)=O: CCCOC(=O)[C-](O)NC(C)=O, 32.6
- CCCOC(=O)[C](O)S: CCCOC(=O)[C-](O)S, 35.1
- [CH2]C(=O)NC(O)C(=O)OCCC: [CH2-]C(=O)NC(O)C(=O)OCCC, 46.7
- CCCOC(=O)C([O])CC: CCCOC(=O)C([O-])CC, 56.9
- CCCOC(=O)C([O])C1CC1: CCCOC(=O)C([O-])C1CC1, 57.5
- CCCOC(=O)C([O])N(C)C: CCCOC(=O)C([O-])N(C)C, 60.6
- CCCOC(=O)C(O)[S]: CCCOC(=O)C(O)[S-], 64.2
- CCCOC(=O)C([O])OC: CCCOC(=O)C([O-])OC, 64.5
- CCCOC(=O)C([O])NC(C)=O: CCCOC(=O)C([O-])NC(C)=O, 68.7
- CCCOC(=O)C(O)[N]C(C)=O: CCCOC(=O)C(O)[N-]C(C)=O, 76.6